**Conformers, computed (isolated molecules, atoms numbered as in the SMILES, hydrogens last, ±0.1 kcal/mol)**

**COC[C@H]1CC[C@@H]1CO**

conformer: shape | energy above the lowest (kcal/mol)
1: C1-O2-C3-C4 176°; O2-C3-C4-C5 -175°; C6-C7-C8-O9 -176°; C7-C8-O9-H23 41°; hydrogen bond O9-H···O2 1.97 Å | 0.00
2: C1-O2-C3-C4 -84°; O2-C3-C4-C5 -172°; C6-C7-C8-O9 -177°; C7-C8-O9-H23 34°; hydrogen bond O9-H···O2 1.97 Å | 1.64
3: C1-O2-C3-C4 179°; O2-C3-C4-C5 -56°; C6-C7-C8-O9 -170°; C7-C8-O9-H23 -59° | 3.40
4: C1-O2-C3-C4 179°; O2-C3-C4-C5 -55°; C6-C7-C8-O9 -54°; C7-C8-O9-H23 178° | 3.54
5: C1-O2-C3-C4 -179°; O2-C3-C4-C5 -170°; C6-C7-C8-O9 -50°; C7-C8-O9-H23 -171° | 3.57

**O=C(O)C[C@H]1C=N1**

1: O1-C2-O3-H8 -1°; O1-C2-C4-C5 -8°; C2-C4-C5-C6 84° | 0.00
2: O1-C2-O3-H8 0°; O1-C2-C4-C5 104°; C2-C4-C5-C6 87° | 0.50
3: O1-C2-O3-H8 -1°; O1-C2-C4-C5 135°; C2-C4-C5-C6 -136° | 0.77
4: O1-C2-O3-H8 179°; O1-C2-C4-C5 -144°; C2-C4-C5-C6 -127°; hydrogen bond O3-H···N7 2.03 Å | 1.83
5: O1-C2-O3-H8 -168°; O1-C2-C4-C5 129°; C2-C4-C5-C6 -29°; hydrogen bond O3-H···N7 2.04 Å | 4.00

**CC(C)(C)c1ccc2nc(O)[nH]c2c1**

1: C1-C2-C5-C6 -60°; N9-C10-O11-H26 0° | 0.00
2: C1-C2-C5-C6 0°; N9-C10-O11-H26 0° | 0.32
3: C1-C2-C5-C6 180°; N9-C10-O11-H26 178° | 6.76

**N#CC/C=C\N**

1: C2-C3-C4-C5 -52°; C4-C5-N6-H11 28° | 0.00
2: C2-C3-C4-C5 -125°; C4-C5-N6-H11 -157° | 1.89

**C=C[C@H](C)N/C=C\[N+](=O)[O-]**

1: C1-C2-C3-C4 122°; C2-C3-N5-C6 -85°; C3-N5-C6-C7 172°; C6-C7-N8-O9 0°; hydrogen bond N5-H···O9 1.95 Å | 0.00
2: C1-C2-C3-C4 -118°; C2-C3-N5-C6 -51°; C3-N5-C6-C7 -174°; C6-C7-N8-O9 180°; hydrogen bond N5-H···O10 1.94 Å | 0.19
3: C1-C2-C3-C4 -2°; C2-C3-N5-C6 50°; C3-N5-C6-C7 171°; C6-C7-N8-O9 -180°; hydrogen bond N5-H···O10 1.94 Å | 1.09
4: C1-C2-C3-C4 125°; C2-C3-N5-C6 79°; C3-N5-C6-C7 -170°; C6-C7-N8-O9 0°; hydrogen bond N5-H···O9 1.93 Å | 1.33

**NC(=O)COCCO**

1: H9-N1-C2-O3 173°; N1-C2-C4-O5 7°; C2-C4-O5-C6 79°; C4-O5-C6-C7 -160°; O5-C6-C7-O8 57°; hydrogen bond N1-H···O8 2.28 Å | 0.00
2: H9-N1-C2-O3 4°; N1-C2-C4-O5 10°; C2-C4-O5-C6 80°; C4-O5-C6-C7 -156°; O5-C6-C7-O8 68°; hydrogen bond N1-H···O8 2.16 Å | 0.02
3: H9-N1-C2-O3 1°; N1-C2-C4-O5 -7°; C2-C4-O5-C6 176°; C4-O5-C6-C7 172°; O5-C6-C7-O8 -63° | 0.32
4: H9-N1-C2-O3 7°; N1-C2-C4-O5 -16°; C2-C4-O5-C6 -82°; C4-O5-C6-C7 -177°; O5-C6-C7-O8 61° | 0.55
5: H9-N1-C2-O3 1°; N1-C2-C4-O5 -4°; C2-C4-O5-C6 175°; C4-O5-C6-C7 80°; O5-C6-C7-O8 58° | 1.25